**Calculated bonds broken and formed (isolated molecules, 298.15 K, bond dissociation enthalpies in kcal/mol, from a machine-learned potential, ±0.5 kcal/mol)**

N=C(CF)OCOC(F)(F)F + N -> NCF + N=COCOC(F)(F)F; broken C-C in N=C(CF)OCOC(F)(F)F 91.8, N-H in N 107.2; formed C-N in NCF 95.8, C-H in N=COCOC(F)(F)F 102.3; ΔH 199.0 - 198.1 = 0.9 kcal/mol

N=C(CF)OCc1ccccc1 + [H][H] -> OCc1ccccc1 + N=CCF; broken O-C in N=C(CF)OCc1ccccc1 99.7, H-H in [H][H] 104.1; formed O-H in OCc1ccccc1 105.1, C-H in N=CCF 97.1; ΔH 203.8 - 202.2 = 1.6 kcal/mol